Geometry, calculated (gas phase, Å, at the energy minimum)

**N#COc1c(NN)[nH]c(N)c1OC(F)(F)F, C6H6F3N5O2**

Rotational constants (GHz): 0.800, 0.402, 0.293

22
C6H6F3N5O2
N -3.0117 -2.0033 -1.3777
C -2.0191 -1.4587 -1.6349
O -0.9426 -0.8125 -1.9317
C -0.4072 -0.0886 -0.8571
C -1.0733 0.6054 0.1196
N -2.4315 0.8462 0.3416
N -2.7118 0.9797 1.7340
N -0.1183 1.1918 0.8991
C 1.1449 0.8926 0.4471
N 2.2697 1.3439 1.1492
C 0.9863 0.1012 -0.6582
O 1.9928 -0.3628 -1.4837
C 2.4844 -1.5773 -1.1547
F 3.0706 -1.5702 0.0486
F 1.5464 -2.5184 -1.1247
F 3.3892 -1.9027 -2.0549
H -3.0072 0.1478 -0.1123
H -3.5100 1.5912 1.8206
H -2.9536 0.0799 2.1352
H -0.3292 1.6205 1.7831
H 3.0175 0.6677 1.1134
H 2.6134 2.2267 0.7985

**N#COc1ccncc1, C6H4N2O**

Rotational constants (GHz): 4.903, 1.130, 0.919

13
C6H4N2O
N 0.1569 1.4117 3.4324
C -0.2853 1.4058 2.3611
O -0.8026 1.4297 1.1741
C -0.3245 0.4816 0.2634
C -0.8876 0.5192 -0.9975
C -0.4294 -0.4133 -1.9176
N 0.5085 -1.3274 -1.6533
C 1.0237 -1.3266 -0.4246
C 0.6479 -0.4430 0.5843
H -1.6483 1.2429 -1.2461
H -0.8385 -0.4251 -2.9188
H 1.7816 -2.0715 -0.2231
H 1.0976 -0.4840 1.5657

**N#COc1cn[nH]n1, C3H2N4O**

Rotational constants (GHz): 7.181, 1.460, 1.213

10
C3H2N4O
N 2.1825 0.3118 2.4704
C 1.8504 -0.1979 1.4844
O 1.5052 -0.7867 0.3811
C 0.3157 -0.3427 -0.1549
C -0.5795 0.6287 0.2960
N -1.5749 0.6736 -0.5911
N -1.2361 -0.2333 -1.4852
N -0.1014 -0.8859 -1.2801
H -0.5522 1.2583 1.1656
H -1.8097 -0.4259 -2.2861